Geometry and vibrations (computed, gas phase, Å, at the energy minimum)

CN[C@@]1(NO)[C@H](C(C)=O)CC[C@@](O)(Br)[C@H]1NC(C)=O, C11H20BrN3O4

Harmonic vibrations (cm^-1): 34, 48, 53, 72, 80, 96, 101, 106, 121, 148, 157, 169, 183, 220, 231, 259, 270, 278, 283, 292, 314, 327, 351, 358, 386, 400, 432, 446, 516, 538, 543, 571, 584, 617, 634, 650, 676, 698, 773, 811, 835, 854, 871, 905, 921, 953, 968, 984, 1016, 1027, 1038, 1052, 1065, 1072, 1082, 1117, 1136, 1154, 1167, 1172, 1184, 1204, 1208, 1242, 1244, 1276, 1306, 1318, 1356, 1368, 1373, 1375, 1387, 1398, 1410, 1414, 1453, 1472, 1480, 1485, 1486, 1493, 1498, 1505, 1508, 1524, 1545, 1556, 1572, 1697, 1759, 2991, 3045, 3047, 3050, 3054, 3062, 3072, 3089, 3098, 3120, 3120, 3133, 3146, 3154, 3165, 3266, 3518, 3519, 3605, 3829
Zero-point energy: 852 kJ/mol
Entropy at 298.15 K (vibrations below 60 cm^-1 counted as 60): 625.8 J/(mol K)
Rotational constants (GHz): 0.379, 0.276, 0.235

39
CN[C@@]1(NO)[C@H](C(C)=O)CC[C@@](O)(Br)[C@H]1NC(C)=O
H 1.248 -3.437 -2.594
C 0.876 -0.220 -0.315
H -2.080 -1.053 -2.530
O 3.277 -1.057 -1.592
O 3.028 0.145 0.722
C -0.667 -0.054 -0.160
H -2.094 1.062 0.966
O -1.180 -0.741 -2.412
C -1.022 1.125 0.777
H 2.963 -3.670 -2.192
H -0.572 1.813 2.781
H -1.153 4.582 0.556
C 1.716 -0.068 0.979
H -2.950 -2.381 0.723
C 2.225 -2.963 -2.564
H -0.568 0.071 2.599
H 3.270 -0.286 -0.134
H 2.519 -2.670 -3.569
C -0.277 1.003 2.113
C 2.254 -1.739 -1.692
H -3.214 -0.893 -0.188
C -2.639 -1.344 0.618
H -0.664 -1.701 1.033
H -2.597 3.583 0.310
H 1.771 0.968 2.832
C 1.223 1.034 1.894
H 1.219 0.621 -0.924
H -0.835 1.076 -1.832
H -1.756 3.506 1.851
Br 1.553 -1.810 2.061
H 0.306 -2.026 -1.178
N 1.122 -1.455 -1.032
H 1.518 1.968 1.410
H -2.892 -0.821 1.547
N -1.224 -1.318 0.281
C -0.781 2.510 0.196
O 0.025 2.724 -0.687
C -1.612 3.623 0.778
N -1.336 0.292 -1.430

CN[C@@]1(NO)[C@H](C(C)=O)CC[C@](O)(Br)[C@H]1NC(C)=O, C11H20BrN3O4

Harmonic vibrations (cm^-1): 52, 58, 70, 76, 80, 96, 116, 126, 147, 150, 180, 194, 219, 224, 227, 233, 264, 278, 289, 306, 313, 343, 349, 366, 376, 392, 431, 495, 502, 527, 546, 589, 594, 625, 638, 672, 716, 731, 763, 795, 842, 869, 900, 907, 930, 943, 971, 981, 1010, 1026, 1031, 1047, 1061, 1067, 1082, 1107, 1129, 1158, 1169, 1172, 1196, 1202, 1220, 1232, 1262, 1294, 1323, 1342, 1346, 1355, 1371, 1377, 1386, 1407, 1409, 1416, 1455, 1474, 1478, 1480, 1486, 1491, 1493, 1498, 1510, 1516, 1533, 1552, 1582, 1723, 1767, 2991, 3034, 3045, 3058, 3070, 3084, 3092, 3094, 3105, 3110, 3136, 3138, 3155, 3158, 3163, 3260, 3473, 3558, 3630, 3833
Zero-point energy: 855 kJ/mol
Entropy at 298.15 K (vibrations below 60 cm^-1 counted as 60): 615.7 J/(mol K)
Rotational constants (GHz): 0.410, 0.269, 0.223

39
CN[C@@]1(NO)[C@H](C(C)=O)CC[C@](O)(Br)[C@H]1NC(C)=O
N -1.148 1.397 0.340
C 2.619 1.629 0.009
N -0.169 0.641 -1.586
O -1.461 -1.828 2.104
C -0.474 0.216 -0.235
H -3.503 0.319 0.944
H -2.239 -0.806 -0.834
H -3.669 -0.640 2.458
H -1.935 1.524 2.071
O -1.037 1.361 1.773
C 0.837 -0.100 0.540
H 4.168 2.602 1.072
O 2.025 -1.209 -1.318
C -0.670 -2.265 -0.666
C 1.565 -1.328 -0.034
H 1.409 1.586 1.609
H -0.556 2.176 0.064
H 0.519 -0.409 1.534
H 2.599 3.396 1.279
H 0.551 0.048 -1.973
C -1.407 -1.020 -0.162
O 3.041 1.146 -1.039
H -4.115 -1.322 0.884
C -2.022 -1.218 1.218
H -1.740 -0.183 -2.805
H 2.529 -0.359 -1.365
N 1.629 1.102 0.755
C -3.413 -0.665 1.403
H -2.059 1.398 -2.077
H 3.489 3.542 -0.255
C -1.286 0.770 -2.513
H 0.465 -2.774 1.096
H -0.478 -2.140 -1.734
H -0.923 1.258 -3.414
Br 3.113 -1.682 1.204
H 1.170 -3.371 -0.413
H -1.316 -3.137 -0.557
C 0.651 -2.535 0.053
C 3.242 2.881 0.570

CN[C@@]1(NO)C[C@@H](N(C)C)Cc2ncnnc21, C10H18N6O

Harmonic vibrations (cm^-1): 48, 72, 83, 95, 106, 125, 159, 177, 206, 216, 248, 258, 268, 281, 301, 328, 332, 357, 385, 399, 428, 451, 468, 506, 540, 575, 612, 623, 652, 743, 785, 814, 861, 885, 904, 911, 928, 969, 991, 1008, 1044, 1066, 1075, 1083, 1089, 1121, 1138, 1138, 1162, 1167, 1176, 1187, 1198, 1225, 1232, 1252, 1290, 1307, 1319, 1336, 1349, 1359, 1379, 1388, 1430, 1446, 1456, 1461, 1472, 1474, 1477, 1488, 1492, 1502, 1505, 1513, 1523, 1526, 1539, 1576, 1592, 2947, 2958, 3029, 3035, 3045, 3071, 3078, 3080, 3099, 3104, 3117, 3120, 3127, 3130, 3207, 3444, 3522, 3836
Zero-point energy: 781 kJ/mol
Entropy at 298.15 K (vibrations below 60 cm^-1 counted as 60): 536.1 J/(mol K)
Rotational constants (GHz): 0.641, 0.402, 0.315

35
CN[C@@]1(NO)C[C@@H](N(C)C)Cc2ncnnc21
H 1.304 -3.040 0.083
N -3.292 -1.085 0.182
H -0.642 -2.272 0.454
H -0.716 1.968 2.466
H 1.614 0.640 -0.226
C -1.683 0.572 0.648
H 1.371 2.135 3.467
H 2.659 -1.747 -3.002
H 1.445 -0.479 -3.199
C 1.952 -2.511 -0.612
H 2.665 -1.908 -0.030
H 1.079 -0.523 0.988
C 0.749 0.090 0.147
N -0.160 2.379 -0.037
H 1.589 2.810 1.839
H 2.522 -3.255 -1.167
H -1.428 -2.272 -1.121
H -0.206 -0.222 -1.748
H 0.189 2.528 -1.896
H -5.199 -0.469 0.695
C -4.157 -0.187 0.666
C 0.186 -0.837 -0.938
H 2.096 1.156 2.204
C -0.981 -1.630 -0.364
N -3.881 1.032 1.114
N -2.606 1.412 1.092
C 1.337 1.910 2.403
C 2.042 -1.024 -2.469
H -0.923 2.954 0.316
C -0.258 1.104 0.701
H 2.718 -0.312 -1.971
O -0.543 2.144 -1.408
N 0.015 1.369 2.100
N 1.168 -1.728 -1.550
C -2.023 -0.703 0.172

CN[C@@]1(NS(=O)(=O)c2cccc(S(C)(=O)=O)c2)C[C@@H]1N(C)C, C13H21N3O4S2

Harmonic vibrations (cm^-1): 18, 22, 24, 43, 82, 85, 97, 105, 111, 132, 171, 175, 203, 215, 223, 233, 248, 252, 263, 269, 292, 313, 320, 335, 339, 367, 392, 403, 432, 452, 466, 489, 499, 516, 538, 554, 579, 596, 638, 652, 688, 700, 768, 780, 803, 811, 822, 833, 912, 939, 956, 961, 964, 975, 976, 993, 1011, 1014, 1032, 1052, 1068, 1074, 1104, 1105, 1121, 1127, 1132, 1143, 1164, 1184, 1188, 1196, 1209, 1212, 1254, 1259, 1288, 1299, 1321, 1334, 1351, 1367, 1385, 1417, 1431, 1444, 1446, 1455, 1459, 1461, 1470, 1491, 1492, 1499, 1500, 1505, 1509, 1515, 1523, 1536, 1625, 1630, 2966, 2970, 3021, 3057, 3082, 3084, 3086, 3091, 3129, 3132, 3133, 3142, 3164, 3172, 3195, 3206, 3208, 3215, 3244, 3478, 3534
Zero-point energy: 914 kJ/mol
Entropy at 298.15 K (vibrations below 60 cm^-1 counted as 60): 658.0 J/(mol K)
Rotational constants (GHz): 0.369, 0.157, 0.151

43
CN[C@@]1(NS(=O)(=O)c2cccc(S(C)(=O)=O)c2)C[C@@H]1N(C)C
C 1.267 -0.885 -0.171
C -0.034 1.779 1.262
S -1.590 3.801 -1.838
C -1.404 2.960 -0.293
O 2.503 1.635 0.863
H -0.132 -0.566 -1.867
N 1.399 -0.530 1.232
N -0.119 -2.765 0.752
C 0.452 -2.126 -0.396
H 2.616 0.274 -1.078
C -0.097 -0.787 -0.812
H 0.974 -4.577 0.528
O 1.601 1.020 3.110
C -0.155 2.461 0.059
C 3.574 -1.441 -0.548
C 0.795 -3.779 1.263
O -0.356 4.466 -2.132
H 4.393 -1.261 -1.240
H -3.457 3.231 0.238
H 0.378 -4.225 2.163
C -1.416 -3.349 0.445
H 1.750 -3.318 1.510
H -0.874 1.869 -2.983
H -0.992 1.115 3.059
H -0.899 -0.390 -0.206
C -1.125 1.624 2.115
O -2.826 4.523 -1.796
C -1.774 2.477 -2.994
C -2.361 2.145 1.751
H -1.903 2.949 -3.966
H 3.354 -2.509 -0.554
H -3.207 2.042 2.416
H -1.838 -3.787 1.348
C -2.509 2.809 0.537
N 2.397 -0.712 -1.011
H 3.889 -1.155 0.458
H -2.090 -2.576 0.083
S 1.509 1.029 1.689
H -2.653 1.895 -2.732
H 0.781 -1.077 1.826
H -1.344 -4.135 -0.320
H 0.707 2.616 -0.576
H 0.821 -2.771 -1.191

CN[C@@]1(O)C[C@@](C=O)(NO)CN1, C6H13N3O3

Harmonic vibrations (cm^-1): 29, 88, 110, 145, 166, 202, 244, 259, 277, 313, 350, 366, 394, 420, 436, 454, 500, 537, 552, 643, 721, 786, 814, 823, 859, 900, 945, 954, 995, 1006, 1036, 1045, 1066, 1099, 1128, 1149, 1173, 1179, 1213, 1242, 1267, 1292, 1328, 1337, 1376, 1401, 1420, 1449, 1467, 1482, 1488, 1508, 1520, 1531, 1535, 1782, 2927, 2995, 3002, 3077, 3104, 3131, 3131, 3153, 3485, 3539, 3547, 3792, 3803
Zero-point energy: 553 kJ/mol
Entropy at 298.15 K (vibrations below 60 cm^-1 counted as 60): 449.8 J/(mol K)
Rotational constants (GHz): 1.650, 0.647, 0.567

25
CN[C@@]1(O)C[C@@](C=O)(NO)CN1
O -2.026 -1.929 -1.537
N -0.855 0.922 0.550
N 0.956 0.843 2.057
C -0.219 -0.462 -1.199
H -0.625 -0.282 2.824
O 1.201 2.097 0.154
H -0.900 1.587 -1.479
H 0.835 -0.256 3.813
H -1.265 1.759 0.941
H 0.699 0.485 -2.964
C 0.459 -0.312 2.794
N -0.773 -1.767 -0.857
H 1.884 0.089 -0.841
C 0.581 0.925 0.666
H 1.227 -1.128 0.256
C 0.188 -0.445 -2.651
O -0.002 -1.343 -3.433
H 1.966 0.887 2.108
C 0.997 -0.211 -0.286
H 0.765 -1.274 2.369
C -1.151 0.716 -0.863
H -1.056 -1.723 0.118
H -1.753 -2.405 -2.327
H 1.055 2.784 0.813
H -2.190 0.444 -1.024

CN[C@@]1(O)CC[C@H]2CCCC[C@@H]2[C@@H]1C#N, C12H20N2O

Harmonic vibrations (cm^-1): 50, 79, 109, 137, 165, 187, 195, 218, 243, 287, 302, 337, 340, 361, 372, 408, 420, 437, 447, 476, 516, 547, 598, 636, 711, 750, 783, 790, 818, 864, 884, 894, 909, 946, 969, 987, 1004, 1026, 1056, 1072, 1084, 1095, 1101, 1128, 1138, 1146, 1158, 1164, 1186, 1212, 1227, 1235, 1264, 1282, 1288, 1305, 1318, 1331, 1338, 1355, 1362, 1370, 1376, 1388, 1391, 1402, 1413, 1415, 1466, 1486, 1490, 1491, 1496, 1501, 1505, 1508, 1508, 1533, 2280, 3003, 3003, 3006, 3020, 3022, 3025, 3026, 3039, 3054, 3066, 3068, 3071, 3078, 3084, 3092, 3093, 3111, 3133, 3526, 3788
Zero-point energy: 822 kJ/mol
Entropy at 298.15 K (vibrations below 60 cm^-1 counted as 60): 486.0 J/(mol K)
Rotational constants (GHz): 1.064, 0.462, 0.379

35
CN[C@@]1(O)CC[C@H]2CCCC[C@@H]2[C@@H]1C#N
C 1.774 -0.664 1.175
C 1.532 0.097 -1.524
C -0.928 -0.054 -1.616
H -0.229 -1.361 0.945
H -2.052 1.832 0.337
C 1.164 0.766 3.131
N -1.273 -0.895 -2.739
C -0.320 0.768 1.068
H -0.768 -1.472 -4.668
C 1.772 -0.561 2.694
O -0.803 1.324 -1.950
C 0.379 -0.601 -0.952
C -0.251 0.898 2.588
H 1.159 0.846 4.219
H -0.873 0.112 3.030
H -2.174 -1.143 -0.289
H 2.790 -0.661 3.072
H 2.205 -1.614 0.851
H -2.978 0.188 -1.103
C 0.369 -0.512 0.595
H 2.414 0.126 0.773
H 0.220 1.610 0.623
H 1.782 1.587 2.754
H 0.011 1.469 -2.443
H -2.181 -0.596 -3.073
H -0.696 1.851 2.885
H 0.593 -1.396 -3.564
H -2.435 0.502 1.413
H -0.080 0.096 -4.231
C -2.055 -0.106 -0.602
H 1.190 -1.383 3.121
C -1.784 0.808 0.592
C -0.332 -0.900 -3.853
H 0.469 -1.651 -1.235
N 2.390 0.693 -2.022